Geometry, computed (isolated molecules, Å, at the energy minimum)

32
C10H18N2OS
C -0.7743 -3.0377 -0.6716
H -0.3873 -2.2804 1.3076
C 0.3512 -0.8748 -1.0272
H 2.4196 -0.6997 -1.3158
H -1.5877 -3.0082 -1.4001
O -2.5094 2.5364 1.7862
C -0.6738 1.7745 0.4229
H 1.7579 -0.1552 1.4375
H -0.9598 1.8292 -0.6333
C 1.7030 -0.2881 -0.5966
H -0.6255 -4.0765 -0.3808
C 0.4907 -2.4010 -1.2467
C 1.7956 1.2347 -0.7824
H 3.1291 -0.7279 0.7966
H 0.6593 -2.6500 -2.2940
N -1.1751 4.1226 0.8987
C -0.9401 0.3725 0.9610
C -1.1018 -2.1183 0.4970
N 2.1217 -0.7663 0.7162
C -0.8896 -0.7241 -0.0939
H -1.6957 4.8391 1.3701
S 1.0778 2.2544 0.5191
H 0.1151 -0.3958 -1.9814
H 1.3663 1.5270 -1.7425
H 1.3512 -2.7489 -0.6737
H -0.2920 4.3409 0.4751
H -0.2530 0.1645 1.7825
C -1.5329 2.8353 1.1291
H -1.7360 -0.5385 -0.7654
H -2.1081 -2.2504 0.8943
H 2.8449 1.5359 -0.7821
H -1.9413 0.3747 1.3935

Structure: NC(=O)[C@@H]1C[C@@H]2CCC[C@@H]2[C@H](N)CS1

32
C10H18N2OS
H 0.7781 -0.5209 2.5087
N -0.3825 -0.5768 -2.9783
C -1.7294 -0.2404 -0.8922
H -0.9560 -2.2501 2.1286
C 1.9973 0.7011 -1.5825
H 2.1435 1.6238 1.6650
H -3.5113 -1.2776 1.5784
H -3.7864 0.0293 2.6903
C 0.8219 -0.0834 -0.9508
C 2.1445 0.9878 0.7804
C 2.4026 1.7299 -0.5248
O -1.3816 0.6074 2.9038
H -1.9559 0.5155 -0.1385
H -0.5785 1.1998 -1.9408
H 1.0306 -1.1560 -1.0007
H 2.8341 0.0295 -1.7764
N -3.1609 -0.6235 2.2546
C 0.7842 0.3304 0.5390
H -0.3152 -1.5732 -2.8023
H 1.7491 2.6043 -0.5774
C -1.8360 -0.3350 2.2832
H 3.4285 2.0769 -0.6378
C -0.4856 0.1328 -1.7077
H -1.2066 -0.4293 -3.5465
H 2.9059 0.2139 0.9221
C 0.5138 -0.8261 1.4950
H 1.1589 -1.6639 1.2198
H 1.7162 1.1416 -2.5375
C -0.9260 -1.3260 1.5443
S -1.6289 -1.8448 -0.0529
H -2.5926 -0.2999 -1.5562
H 0.0243 1.1029 0.6902

Structure: NC(=O)[C@@H]1C[C@H]2CCC[C@@H]2[C@@H](N)CS1

25
C6H14N2O2S
H -2.1801 1.1848 1.9058
O -1.9108 -2.2936 1.5260
H -1.1564 0.0568 2.8621
C -0.7684 0.7881 -0.6597
C 0.6166 -0.8479 0.6495
H 1.7350 -1.2900 -1.1464
H -0.8347 -1.3522 -0.8548
C -0.7102 -0.6098 -0.0583
H -0.7326 1.5377 0.1331
H -2.9323 -0.0762 2.9152
C -2.0749 0.1770 2.2957
N 2.7529 1.1086 -1.6998
H 0.4470 2.0075 -1.9677
H 0.6728 -1.8721 1.0141
S -2.1202 -0.9884 0.9663
N 1.6695 0.7989 -0.8282
H -1.6941 0.9207 -1.2171
H 2.9617 0.3053 -2.2946
O -3.2999 -0.7194 0.1948
H 0.3743 0.3001 -2.4236
H 2.7152 -0.6715 0.1938
C 0.4324 0.9965 -1.5696
C 1.7580 -0.5626 -0.3156
H 3.5676 1.2755 -1.1241
H 0.7116 -0.1739 1.5030

Structure: CS(=O)(=O)C1CCN(N)CC1

25
C9H7N3O5S
H -1.3611 1.8892 2.7074
C 0.8749 -0.5685 2.0238
H -2.3247 -2.7979 -2.1323
C -0.3157 -1.8716 -1.8463
S 1.4755 1.3797 -1.2815
H 2.1133 -0.6257 -1.9311
C -0.9679 -0.0578 -2.9896
H 0.2704 -2.5743 -1.2809
C -0.6133 1.3312 2.1659
H 1.2745 -1.4742 2.4541
C 0.0968 -0.5911 -2.3386
N -0.5397 -0.2853 4.0204
O -0.0418 -1.3103 4.4592
O 2.8641 1.6417 -1.1295
O -1.3883 0.3870 4.5840
C -1.6010 -2.0135 -2.2492
C -0.1503 1.7208 0.9165
O 0.5758 2.3402 -1.8245
O -2.0166 -0.9174 -2.9323
N 1.3201 -0.1933 0.8276
C -0.0805 0.1754 2.7061
C 0.8134 0.9253 0.3137
N 1.3641 0.0103 -2.1665
H -1.1232 0.8786 -3.4900
H -0.5188 2.6013 0.4138

Structure: O=[N+]([O-])c1ccc(S(=O)(=O)Nc2ccoc2)nc1